# Computed conformers (gas phase, atoms numbered as in the SMILES, hydrogens last, ±0.1 kcal/mol)

## CP(C)/C=C/[C@@H](Cl)C=O

conformer,shape,energy above the lowest (kcal/mol)
1,C1-P2-C4-C5 -130°; C4-C5-C6-Cl7 -7°; C5-C6-C8-O9 96°,0.00
2,C1-P2-C4-C5 -128°; C4-C5-C6-Cl7 116°; C5-C6-C8-O9 10°,0.51
3,C1-P2-C4-C5 131°; C4-C5-C6-Cl7 -134°; C5-C6-C8-O9 108°,0.65
4,C1-P2-C4-C5 -170°; C4-C5-C6-Cl7 117°; C5-C6-C8-O9 8°,1.67

## OC[C@@H](S)Br

conformer,shape,energy above the lowest (kcal/mol)
1,H6-O1-C2-C3 -66°; O1-C2-C3-S4 -60°; C2-C3-S4-H10 42°,0.00
2,H6-O1-C2-C3 -57°; O1-C2-C3-S4 61°; C2-C3-S4-H10 63°,0.26
3,H6-O1-C2-C3 62°; O1-C2-C3-S4 176°; C2-C3-S4-H10 -171°,1.04
4,H6-O1-C2-C3 -59°; O1-C2-C3-S4 68°; C2-C3-S4-H10 -154°,1.52
5,H6-O1-C2-C3 64°; O1-C2-C3-S4 178°; C2-C3-S4-H10 -67°,1.62

## N#C[C@@H]1CC=CCC1

conformer,shape,energy above the lowest (kcal/mol)
1,differs in other angles,0.00
2,differs in other angles,0.22

## C=CCOC(=O)NCC1CC1

conformer,shape,energy above the lowest (kcal/mol)
1,C1-C2-C3-O4 -118°; C2-C3-O4-C5 -80°; C3-O4-C5-O6 -1°; O4-C5-N7-C8 -169°; C5-N7-C8-C9 80°,0.00
2,C1-C2-C3-O4 118°; C2-C3-O4-C5 80°; C3-O4-C5-O6 1°; O4-C5-N7-C8 -174°; C5-N7-C8-C9 -157°,0.15
3,C1-C2-C3-O4 126°; C2-C3-O4-C5 176°; C3-O4-C5-O6 1°; O4-C5-N7-C8 -168°; C5-N7-C8-C9 84°,0.33
4,C1-C2-C3-O4 0°; C2-C3-O4-C5 -179°; C3-O4-C5-O6 -2°; O4-C5-N7-C8 168°; C5-N7-C8-C9 -84°,0.37
5,C1-C2-C3-O4 126°; C2-C3-O4-C5 176°; C3-O4-C5-O6 0°; O4-C5-N7-C8 173°; C5-N7-C8-C9 165°,0.54